# Conformers (calculated, gas phase, atoms numbered as in the SMILES, hydrogens last, machine-learned potential, ±0.4 kJ/mol)

## C[Si](C)(C)[C@H]1CCCS1

conformer,shape,energy above the lowest (kJ/mol)
1,C1-Si2-C5-C6 67°,0.0
2,C1-Si2-C5-C6 68°,4.6

## C[Si](C)(C)[C@H]1CCCS[C@H]1C#N

conformer,shape,energy above the lowest (kJ/mol)
1,C1-Si2-C5-C6 -164°; Si2 on C5 equatorial; C11 on C10 axial,0.0
2,C1-Si2-C5-C6 143°; Si2 on C5 axial; C11 on C10 equatorial,16.7
3,C1-Si2-C5-C6 178°,20.6

## C[Si](C)(C)[C@H]1CCCS[C@@H]1C#N

conformer,shape,energy above the lowest (kJ/mol)
1,C1-Si2-C5-C6 -43°; Si2 on C5 axial; C11 on C10 axial,0.0
2,C1-Si2-C5-C6 153°; Si2 on C5 equatorial; C11 on C10 equatorial,2.0
3,C1-Si2-C5-C6 67°,14.9
4,C1-Si2-C5-C6 51°,17.9

## C[Si](C)(C)[C@H]1CCN(C(=O)Nc2nn[nH]n2)N1

conformer,shape,energy above the lowest (kJ/mol)
1,C1-Si2-C5-C6 49°; C7-N8-C9-O10 27°; N8-C9-N11-C12 -179°; C9-N11-C12-N13 -168°,0.0
2,C1-Si2-C5-C6 75°; C7-N8-C9-O10 -25°; N8-C9-N11-C12 -173°; C9-N11-C12-N13 158°,2.3
3,C1-Si2-C5-C6 52°; C7-N8-C9-O10 29°; N8-C9-N11-C12 -170°; C9-N11-C12-N13 -31°,9.0
4,C1-Si2-C5-C6 174°; C7-N8-C9-O10 8°; N8-C9-N11-C12 -37°; C9-N11-C12-N13 3°,10.9

## C[Si](C)(C)[C@H]1CCN[C@H](Oc2cc3cocc3c3c2CCCC3)O1

conformer,shape,energy above the lowest (kJ/mol)
1,C1-Si2-C5-C6 -180°; N8-C9-O10-C11 66°; C9-O10-C11-C12 14°; Si2 on C5 equatorial; O10 on C9 axial,0.0
2,C1-Si2-C5-C6 174°; N8-C9-O10-C11 168°; C9-O10-C11-C12 8°,5.4
3,C1-Si2-C5-C6 -175°; N8-C9-O10-C11 168°; C9-O10-C11-C12 10°,9.7
4,C1-Si2-C5-C6 176°; N8-C9-O10-C11 153°; C9-O10-C11-C12 -56°,13.0

## C[Si](C)(C)[C@H]1CCN[C@@H](Oc2cc3cocc3c3c2CCCC3)O1

conformer,shape,energy above the lowest (kJ/mol)
1,C1-Si2-C5-C6 -178°; N8-C9-O10-C11 -161°; C9-O10-C11-C12 -14°; Si2 on C5 equatorial; O10 on C9 equatorial,0.0
2,C1-Si2-C5-C6 60°; N8-C9-O10-C11 -85°; C9-O10-C11-C12 19°; Si2 on C5 equatorial; O10 on C9 equatorial,4.8
3,C1-Si2-C5-C6 -60°; N8-C9-O10-C11 -164°; C9-O10-C11-C12 -90°; Si2 on C5 equatorial; O10 on C9 equatorial,7.8
4,C1-Si2-C5-C6 -69°; N8-C9-O10-C11 63°; C9-O10-C11-C12 -84°; Si2 on C5 equatorial; O10 on C9 equatorial,9.4
5,C1-Si2-C5-C6 -60°; N8-C9-O10-C11 147°; C9-O10-C11-C12 -118°; Si2 on C5 equatorial; O10 on C9 equatorial,12.4